Geometry, calculated (isolated molecules, Å, at the energy minimum):

30
C10H17F3
H 0.1691 0.4000 2.1479
H 0.6283 -0.0707 -2.0970
F -3.9143 -2.0024 0.8859
C -0.3420 0.3405 1.1882
H -2.0177 -0.7259 2.0333
H 3.0875 2.4479 1.2495
C -2.9993 -2.1401 -0.0848
F -3.6730 -2.2550 -1.2383
H 2.1517 1.3936 -2.1080
C -1.3025 -0.8434 1.2194
H 3.1998 0.4429 -1.0536
C 1.6138 1.4609 0.0125
C -1.0336 -1.1201 -1.2537
H -1.5558 -1.1998 -2.2069
H 1.2888 -0.6454 0.2132
H -0.4662 -2.0443 -1.1166
C -0.0750 0.0654 -1.2770
H 3.3266 2.1999 -1.0809
H 2.9151 0.7258 1.5778
C -2.0337 -0.9828 -0.1114
H -0.7418 -1.7620 1.4106
C 0.6712 0.2483 0.0458
H -0.6365 0.9825 -1.4898
H -2.6503 -0.0946 -0.2782
C 2.6241 1.3683 -1.1285
H -0.9135 1.2690 1.0751
C 2.3650 1.6363 1.3300
H 0.9946 2.3509 -0.1507
H 1.7030 1.8672 2.1617
F -2.3831 -3.3126 0.1245

Structure: CC(C)[C@@H]1CC[C@@H](C(F)(F)F)CC1

17
C7H10
H -2.3393 -0.8810 -2.0657
C -0.5443 0.2206 -1.3754
C 1.7174 0.3437 1.2634
H -2.1332 -1.4415 0.3366
C -1.3181 -1.0347 -1.7188
H 2.2248 -0.2290 0.5021
H 1.3224 2.0092 -0.1456
H 1.1796 2.4720 1.6099
H 2.0940 0.2195 2.2670
H -0.2068 1.0561 -1.9730
H -0.8158 -1.7315 -2.3894
C 0.2273 0.5356 1.0855
H -0.3519 0.5423 1.9995
C 1.1687 1.6848 0.8726
H -0.6077 -2.2898 0.0074
C -1.1882 -1.3918 -0.2043
C -0.4288 -0.0847 -0.0717

Structure: C1=C(C2CC2)CC1